# Calculated tautomeric equilibria (gas phase, 298.15 K, from a machine-learned potential, ±1.5 kJ/mol)

{"tautomer_a": "NCCC=CC(N)=O", "tautomer_b": "N=C(O)C=CCCN", "delta_h_a_to_b_kj_per_mol": 51, "delta_g_a_to_b_kj_per_mol": 46}